Bond dissociation enthalpies (computed, gas phase, 298.15 K, ±0.02 eV):

**CC#CC=C(C)B(O)O**

bond  radicals formed            bond dissociation enthalpy (eV)
C-H   [CH2]C(=CC#CC)B(O)O + [H]  3.654
C-H   [CH2]C#CC=C(C)B(O)O + [H]  3.861
C-C   CC#CC=[C]B(O)O + [CH3]     4.330
C-H   CC#C[C]=C(C)B(O)O + [H]    4.350
C-B   C[C]=CC#CC + O[B]O         5.054
O-H   CC#CC=C(C)B([O])O + [H]    5.164
C-C   [CH3] + [C]#CC=C(C)B(O)O   5.271
C-C   [C]#CC + [CH]=C(C)B(O)O    6.035
B-O   CC#CC=C(C)[B]O + [OH]      6.589

**C=Cc1ccc(CN)s1**

bond  radicals formed            bond dissociation enthalpy (eV)
C-N   [CH2]c1ccc(C=C)s1 + [NH2]  2.957
C-H   C=Cc1ccc([CH]N)s1 + [H]    3.353
C-C   C=Cc1cc[c]s1 + [CH2]N      4.354
N-H   C=Cc1ccc(C[NH])s1 + [H]    4.381
C-H   C=[C]c1ccc(CN)s1 + [H]     4.414
C-H   [CH]=Cc1ccc(CN)s1 + [H]    4.845
C-H   C=Cc1c[c]c(CN)s1 + [H]     5.000
C-H   C=Cc1[c]cc(CN)s1 + [H]     5.002
C-C   [CH]=C + NCc1cc[c]s1       5.279

**CN(C)COC(=O)CF**

bond  radicals formed           bond dissociation enthalpy (eV)
C-N   [CH3] + C[N]COC(=O)CF     3.558
C-N   C[N]C + [CH2]OC(=O)CF     3.650
C-O   [CH2]N(C)C + [O]C(=O)CF   3.793
C-C   CN(C)CO[C]=O + [CH2]F     3.852
C-H   CN(C)COC(=O)[CH]F + [H]   4.054
C-H   [CH2]N(C)COC(=O)CF + [H]  4.088
C-H   CN(C)[CH]OC(=O)CF + [H]   4.166
C-O   CN(C)C[O] + O=[C]CF       4.309
C-F   [CH2]C(=O)OCN(C)C + [F]   4.527

**CC1CC(C=O)C(=O)O1**

bond  radicals formed              bond dissociation enthalpy (eV)
C-C   CC1C[CH]C(=O)O1 + [CH]=O     3.366
C-H   CC1C[C](C=O)C(=O)O1 + [H]    3.829
C-C   [CH3] + O=CC1C[CH]OC1=O      3.935
C-H   CC1CC([C]=O)C(=O)O1 + [H]    3.980
C-H   C[C]1CC(C=O)C(=O)O1 + [H]    4.178
C-H   CC1[CH]C(C=O)C(=O)O1 + [H]   4.348
C-H   [CH2]C1CC(C=O)C(=O)O1 + [H]  4.477

**FC(F)(F)OC1CN1**

bond  radicals formed          bond dissociation enthalpy (eV)
C-O   F[C](F)F + [O]C1CN1      3.876
N-H   FC(F)(F)OC1C[N]1 + [H]   4.226
C-H   FC(F)(F)O[C]1CN1 + [H]   4.537
C-H   FC(F)(F)OC1[CH]N1 + [H]  4.540
C-O   [O]C(F)(F)F + [CH]1CN1   4.558
C-F   [F] + F[C](F)OC1CN1      5.528

**O=[N+]([O-])c1ncns1**

bond  radicals formed              bond dissociation enthalpy (eV)
C-N   O=[N+][O-] + [c]1ncns1       2.757
C-H   O=[N+]([O-])c1n[c]ns1 + [H]  4.985